## Enthalpies of isomers of C9H13NO (calculated, isolated molecules, 298.15 K, ±0.5 kcal/mol)

isomer: relative enthalpy (kcal/mol)
- C=C[C@@H](C#CC)N/C=C\CO: 71.6
- CC(=O)N[C@@H]1C=C1C1CCC1: 58.4
- C=C(C)CC(=N)OCC#CC: 53.9
- COc1cc(C(C)C)ccn1: 0.0